# Molecules in contact (calculated, isolated molecules, best geometry found, against the relaxed molecules far apart, ±0.1 kcal/mol)

pair	energy gained on contact (kcal/mol)
CP with CP	2.1
FC(F)N1CC1 with CCl	4.0
C=NC(=O)C[SiH3] with C=O	5.3
N=C(N)CCF with O=c1cc[nH]c(=O)[nH]1	12.5